Vibrations, computed (gas phase, harmonic)

**O=C(N[C@@H]1C[C@@H](C(F)F)CCc2ncncc21)C1CCCCC1, C17H23F2N3O**

Harmonic vibrations (cm^-1): 12, 27, 28, 42, 58, 66, 88, 102, 127, 140, 162, 178, 208, 232, 242, 264, 276, 300, 337, 348, 369, 383, 398, 418, 440, 450, 467, 508, 513, 535, 555, 591, 637, 646, 721, 754, 767, 777, 794, 802, 811, 822, 846, 865, 906, 910, 920, 944, 946, 958, 963, 974, 1008, 1012, 1047, 1054, 1061, 1067, 1094, 1100, 1110, 1114, 1121, 1138, 1160, 1169, 1177, 1188, 1198, 1212, 1214, 1227, 1264, 1272, 1278, 1288, 1290, 1303, 1307, 1325, 1332, 1336, 1350, 1357, 1360, 1368, 1376, 1389, 1390, 1392, 1396, 1404, 1420, 1424, 1427, 1435, 1485, 1488, 1491, 1493, 1494, 1498, 1498, 1511, 1515, 1531, 1602, 1632, 1741, 3003, 3015, 3016, 3025, 3028, 3035, 3039, 3040, 3042, 3051, 3060, 3073, 3078, 3078, 3082, 3090, 3091, 3094, 3098, 3127, 3175, 3192, 3646
Zero-point energy: 245.5 kcal/mol
Entropy at 298.15 K (vibrations below 60 cm^-1 counted as 60): 629.3 J/(mol K)
Rotational constants (GHz): 0.389, 0.136, 0.115

**O=C(N[C@@H]1C[C@H](C(F)F)CCc2ncncc21)C1CCCCC1, C17H23F2N3O**

Harmonic vibrations (cm^-1): 11, 26, 40, 40, 53, 74, 94, 121, 138, 160, 171, 192, 221, 229, 235, 261, 300, 304, 330, 339, 362, 391, 396, 440, 444, 488, 493, 510, 514, 528, 569, 591, 614, 639, 721, 744, 757, 784, 797, 802, 817, 838, 845, 867, 906, 910, 929, 937, 946, 951, 969, 983, 1004, 1038, 1048, 1054, 1060, 1067, 1089, 1094, 1103, 1111, 1121, 1133, 1160, 1166, 1176, 1183, 1196, 1199, 1210, 1218, 1253, 1276, 1281, 1290, 1295, 1304, 1307, 1326, 1333, 1340, 1349, 1363, 1367, 1373, 1377, 1384, 1389, 1390, 1393, 1398, 1419, 1425, 1430, 1443, 1481, 1484, 1489, 1492, 1495, 1495, 1499, 1505, 1512, 1531, 1600, 1627, 1740, 3006, 3017, 3018, 3024, 3026, 3027, 3027, 3031, 3040, 3053, 3060, 3072, 3078, 3079, 3083, 3084, 3091, 3092, 3106, 3121, 3183, 3193, 3630
Zero-point energy: 245.7 kcal/mol
Entropy at 298.15 K (vibrations below 60 cm^-1 counted as 60): 623.0 J/(mol K)
Rotational constants (GHz): 0.334, 0.143, 0.109

**O=C(N[C@H]1C[C@@](/C=N\O)(/C=N/C2CCC2)C1)n1cncn1, C13H18N6O2**

Harmonic vibrations (cm^-1): 9, 13, 27, 35, 70, 72, 85, 91, 103, 120, 153, 173, 185, 217, 238, 278, 306, 325, 350, 393, 423, 424, 445, 482, 526, 536, 573, 592, 624, 639, 684, 707, 730, 763, 789, 794, 826, 844, 859, 879, 901, 914, 919, 919, 934, 940, 950, 965, 967, 974, 987, 1017, 1031, 1049, 1071, 1092, 1118, 1126, 1152, 1174, 1191, 1203, 1204, 1226, 1230, 1247, 1253, 1254, 1262, 1273, 1277, 1288, 1290, 1292, 1302, 1317, 1336, 1351, 1379, 1386, 1412, 1416, 1440, 1480, 1480, 1491, 1506, 1517, 1551, 1581, 1694, 1702, 1804, 2990, 3050, 3067, 3068, 3070, 3073, 3075, 3117, 3123, 3130, 3139, 3141, 3161, 3168, 3274, 3290, 3592, 3840
Zero-point energy: 199.5 kcal/mol
Entropy at 298.15 K (vibrations below 60 cm^-1 counted as 60): 613.6 J/(mol K)
Rotational constants (GHz): 0.425, 0.136, 0.108

**O=C(N[C@H]1C[C@@](/C=N\O)(/C=N\C2CCC2)C1)n1cncn1, C13H18N6O2**

Harmonic vibrations (cm^-1): 11, 18, 34, 38, 61, 72, 92, 96, 118, 136, 165, 175, 184, 217, 252, 271, 305, 332, 357, 395, 407, 436, 448, 526, 558, 561, 577, 579, 611, 638, 684, 706, 733, 765, 777, 792, 828, 851, 867, 873, 902, 906, 920, 920, 933, 934, 948, 958, 964, 967, 978, 1016, 1033, 1051, 1066, 1085, 1107, 1114, 1146, 1166, 1171, 1194, 1203, 1225, 1232, 1245, 1248, 1252, 1259, 1274, 1275, 1285, 1287, 1294, 1304, 1318, 1330, 1374, 1381, 1388, 1410, 1417, 1441, 1477, 1481, 1492, 1502, 1517, 1551, 1578, 1688, 1701, 1804, 3014, 3051, 3061, 3068, 3069, 3073, 3099, 3113, 3123, 3128, 3130, 3141, 3148, 3163, 3274, 3290, 3593, 3839
Zero-point energy: 199.6 kcal/mol
Entropy at 298.15 K (vibrations below 60 cm^-1 counted as 60): 608.4 J/(mol K)
Rotational constants (GHz): 0.678, 0.119, 0.112

**O=C(N[C@@H]1C[C@@H](CO)NCC[C@]1(CCO)[N+](=O)[O-])c1cnco1, C13H20N4O6**

Harmonic vibrations (cm^-1): 24, 30, 42, 56, 76, 99, 112, 136, 144, 157, 167, 191, 199, 216, 232, 249, 256, 269, 293, 307, 310, 345, 347, 383, 438, 464, 477, 502, 520, 542, 570, 578, 598, 636, 649, 653, 681, 688, 719, 772, 789, 798, 826, 848, 861, 866, 896, 897, 902, 933, 938, 946, 955, 982, 1019, 1031, 1058, 1088, 1104, 1110, 1115, 1128, 1129, 1146, 1147, 1165, 1176, 1195, 1201, 1220, 1253, 1256, 1272, 1290, 1298, 1309, 1318, 1335, 1346, 1356, 1366, 1370, 1378, 1392, 1399, 1408, 1415, 1419, 1426, 1449, 1463, 1488, 1496, 1498, 1499, 1506, 1520, 1524, 1531, 1552, 1597, 1646, 1705, 2966, 3026, 3029, 3035, 3042, 3049, 3056, 3090, 3091, 3096, 3107, 3114, 3140, 3158, 3286, 3290, 3532, 3623, 3663, 3748
Zero-point energy: 222.7 kcal/mol
Entropy at 298.15 K (vibrations below 60 cm^-1 counted as 60): 625.6 J/(mol K)
Rotational constants (GHz): 0.363, 0.173, 0.157